**Calculated tautomers (gas phase, 298.15 K, from a machine-learned potential, ±0.6 kcal/mol)**

tautomer A: tautomer B; ΔH (A to B) (kcal/mol); ΔG (A to B) (kcal/mol); B at equilibrium (%)
- NC(=O)c1nc2cc(CO)ccc2[nH]1: NC(=O)c1nc2ccc(CO)cc2[nH]1; 0.1; 0.1; 47
- NC(=O)C1N=c2ccc(CO)cc2=N1: NC(=O)c1nc2ccc(CO)cc2[nH]1; -37.3; -37.4; >99
- NC(O)=C1N=c2ccc(CO)cc2=N1: NC(=O)c1nc2ccc(CO)cc2[nH]1; -23.2; -23.7; >99
- N=C(O)c1nc2ccc(CO)cc2[nH]1: NC(=O)c1nc2ccc(CO)cc2[nH]1; -14.6; -14.9; >99
- NC(O)=C1N=c2ccc(S)cc2=N1: NC(=O)c1nc2ccc(S)cc2[nH]1; -23.0; -23.7; >99
- NC(=O)c1nc2c([nH]1)CC(=S)C=C2: NC(=O)c1nc2ccc(S)cc2[nH]1; -19.3; -19.7; >99
- NC(=O)C1N=c2ccc(S)cc2=N1: NC(=O)c1nc2ccc(S)cc2[nH]1; -36.7; -37.2; >99
- NC(=O)c1nc2cc(S)ccc2[nH]1: NC(=O)c1nc2ccc(S)cc2[nH]1; -0.2; -0.2; 59
- NCc1ccc2[nH]c(C(F)(F)F)nc2c1: NCc1ccc2nc(C(F)(F)F)[nH]c2c1; -0.3; -0.4; 65
- NCc1ccc2c(c1)=NC(=CO)N=2: NCc1ccc2nc(C=O)[nH]c2c1; -23.5; -23.8; >99
- NCc1ccc2c(c1)=NC(C=O)N=2: NCc1ccc2nc(C=O)[nH]c2c1; -34.6; -34.2; >99
- NCc1ccc2[nH]c(C=O)nc2c1: NCc1ccc2nc(C=O)[nH]c2c1; -0.3; -0.3; 64